Geometry and vibrations (calculated, isolated molecules, Å, at the energy minimum):

COC(=O)C/C(=N\O)C(=O)O, C5H7NO5:

Harmonic vibrations (cm^-1): 7, 44, 73, 112, 147, 166, 211, 256, 304, 311, 378, 406, 460, 518, 562, 580, 643, 689, 712, 789, 841, 920, 952, 1038, 1042, 1153, 1186, 1217, 1221, 1246, 1300, 1374, 1404, 1438, 1455, 1480, 1497, 1509, 1713, 1799, 1834, 3069, 3094, 3150, 3153, 3186, 3704, 3830
Zero-point energy: 348 kJ/mol
Entropy at 298.15 K (vibrations below 60 cm^-1 counted as 60): 443.7 J/(mol K)
Rotational constants (GHz): 1.676, 0.739, 0.583

18
COC(=O)C/C(=N\O)C(=O)O C5H7NO5
H 0.7433 -1.4905 -0.7154
H -3.4000 -0.9397 -0.4496
O 2.3229 2.1522 1.4553
N 1.9544 -0.4456 1.4158
H -3.4981 -0.5553 -2.1919
H 2.1790 -2.1159 2.1823
C -0.8938 -0.1851 -0.3582
O 1.7169 -1.8065 1.3990
C -3.0433 -0.2909 -1.2450
O 1.1738 2.3465 -0.4415
C 1.4056 0.1730 0.4427
C 0.5732 -0.4188 -0.6412
C 1.6159 1.6583 0.4364
O -1.6329 -0.4698 -1.4343
O -1.3399 0.1882 0.6944
H 0.8198 0.0464 -1.5929
H 2.5602 1.4110 2.0319
H -3.2572 0.7425 -0.9880

C#C[C@@]12NCCC[C@@H]1OC[C@@H]2NN, C9H15N3O:

Harmonic vibrations (cm^-1): 77, 102, 109, 142, 158, 184, 195, 260, 313, 332, 352, 374, 416, 462, 502, 522, 559, 579, 635, 644, 657, 693, 710, 792, 814, 848, 885, 935, 942, 969, 978, 1018, 1061, 1077, 1090, 1111, 1118, 1128, 1166, 1179, 1192, 1217, 1226, 1244, 1268, 1306, 1315, 1328, 1359, 1369, 1374, 1384, 1400, 1409, 1426, 1476, 1479, 1490, 1511, 1512, 1518, 1694, 2152, 2954, 2963, 2999, 3037, 3044, 3052, 3092, 3092, 3092, 3106, 3422, 3456, 3542, 3556, 3562
Zero-point energy: 638 kJ/mol
Entropy at 298.15 K (vibrations below 60 cm^-1 counted as 60): 448.3 J/(mol K)
Rotational constants (GHz): 1.184, 0.744, 0.606

28
C#C[C@@]12NCCC[C@@H]1OC[C@@H]2NN C9H15N3O
H 1.2983 -0.1043 2.5273
C -0.1032 -0.3209 0.0173
C 0.7221 1.8444 1.8123
N -0.7778 0.9571 0.1476
H 0.7052 1.3447 -2.1237
C 1.5725 0.5829 1.7222
N -1.9515 -1.6138 -2.3423
C -0.7265 1.5169 1.4904
H 1.8288 -1.1434 0.4696
C 1.1609 0.3944 -1.8418
H -1.7664 -3.0517 1.9563
H -2.5037 -1.6570 -1.4967
H -1.3690 -2.4486 -2.3443
H -0.9144 -0.1735 -3.2037
C 1.3704 -0.1492 0.4123
C -0.7437 -1.4138 0.7638
H -1.1316 0.8304 2.2487
H 0.8006 2.2751 2.8110
H -1.7148 0.8867 -0.2233
H 0.4697 -1.6378 -1.5758
C -1.2900 -2.2824 1.4001
H 1.8001 0.0361 -2.6494
H -1.3354 2.4197 1.4995
H 2.6327 0.8100 1.8346
C 0.0749 -0.6160 -1.4817
N -1.1355 -0.4478 -2.2574
H 1.0808 2.5820 1.0943
O 1.9466 0.5797 -0.6674

C#C[C@@]12NCCC[C@H]1OC[C@@H]2NN, C9H15N3O:

Harmonic vibrations (cm^-1): 87, 118, 134, 136, 171, 205, 260, 294, 309, 347, 366, 390, 424, 451, 491, 516, 535, 595, 648, 656, 660, 708, 777, 798, 837, 861, 898, 925, 928, 967, 987, 997, 1013, 1044, 1099, 1114, 1133, 1158, 1176, 1181, 1188, 1204, 1213, 1240, 1268, 1293, 1307, 1316, 1349, 1358, 1376, 1380, 1396, 1404, 1437, 1478, 1489, 1501, 1504, 1515, 1523, 1690, 2154, 2973, 2985, 3023, 3034, 3045, 3052, 3090, 3096, 3104, 3108, 3406, 3459, 3497, 3538, 3564
Zero-point energy: 640 kJ/mol
Entropy at 298.15 K (vibrations below 60 cm^-1 counted as 60): 439.2 J/(mol K)
Rotational constants (GHz): 1.048, 0.773, 0.681

28
C#C[C@@]12NCCC[C@H]1OC[C@@H]2NN C9H15N3O
C 0.0142 -0.1691 -0.3661
H -2.1905 0.8746 -2.0170
C 0.8680 1.9227 0.7431
H -0.7849 0.7244 1.3648
H 1.1255 -1.8409 -0.0708
H 1.3315 2.2668 -0.1832
H 0.5936 2.7972 1.3323
C -1.4179 -0.6664 -0.6664
H 1.6069 0.6091 -3.6639
H -3.0289 -1.2745 0.4006
C 1.1554 0.3981 -2.7262
H 2.6932 -0.0515 -0.1213
C 0.6385 0.1778 -1.6583
H -1.5148 -3.1213 -0.1887
H -1.4332 -1.3222 -1.5475
N 0.8772 -1.0103 0.4547
C -0.3416 1.0866 0.4312
H 1.3700 0.7697 2.4937
C 2.1180 -0.2845 0.7837
C -2.1157 0.6788 -0.9490
C 1.8198 1.0121 1.5290
H 2.7244 -0.9406 1.4065
N -1.6495 -2.6501 0.7044
N -2.0234 -1.2938 0.4938
H -3.1174 0.6839 -0.5123
H 2.7600 1.5272 1.7258
H -0.7521 -2.6236 1.1693
O -1.3262 1.7196 -0.3623

CS[C@@H]1C[C@@H](C=O)C[C@@H](N)[C@H](C(=O)Oc2c[nH]nn2)[C@@H]2OCC[C@@H]21, C15H22N4O4S:

Harmonic vibrations (cm^-1): 21, 27, 38, 51, 52, 74, 79, 84, 103, 114, 142, 147, 157, 162, 179, 213, 230, 247, 260, 270, 289, 296, 315, 354, 363, 385, 400, 407, 441, 471, 478, 564, 585, 596, 636, 655, 677, 701, 727, 732, 738, 748, 797, 798, 808, 836, 843, 868, 874, 882, 902, 922, 954, 974, 977, 979, 986, 995, 1008, 1032, 1039, 1045, 1062, 1067, 1079, 1112, 1117, 1134, 1143, 1149, 1157, 1164, 1173, 1191, 1218, 1235, 1248, 1252, 1273, 1277, 1291, 1298, 1311, 1322, 1327, 1334, 1336, 1357, 1362, 1366, 1371, 1376, 1381, 1391, 1404, 1412, 1414, 1434, 1446, 1478, 1489, 1494, 1505, 1507, 1509, 1525, 1596, 1651, 1784, 1808, 2900, 2962, 3008, 3010, 3024, 3034, 3039, 3042, 3052, 3068, 3072, 3087, 3088, 3105, 3124, 3127, 3138, 3144, 3335, 3503, 3608, 3668
Zero-point energy: 994 kJ/mol
Entropy at 298.15 K (vibrations below 60 cm^-1 counted as 60): 673.8 J/(mol K)
Rotational constants (GHz): 0.325, 0.135, 0.114

46
CS[C@@H]1C[C@@H](C=O)C[C@@H](N)[C@H](C(=O)Oc2c[nH]nn2)[C@@H]2OCC[C@@H]21 C15H22N4O4S
H -2.5926 1.9193 -1.3440
H 0.8856 -1.0516 -0.0939
H 1.9328 -1.3239 -6.7980
O 1.9213 0.7884 -2.4872
C -2.1131 2.0827 -0.3731
C -0.6773 0.3289 2.9126
C 0.3334 1.3657 2.4190
O -0.7174 1.8342 -0.4888
H 1.7128 -0.2849 2.2112
N 0.8872 -2.5798 -5.6035
C -1.6437 -0.1146 0.5294
C 0.5691 2.3349 3.5561
N 3.2342 0.4471 0.1510
C 1.1058 -1.4223 -3.8032
C 1.6278 0.7587 1.8883
O 1.6417 2.6543 4.0030
H -2.6582 -2.9450 0.5946
H 1.7396 1.8680 0.0566
H -2.2445 3.1219 -0.0837
H -1.0132 0.0819 -1.4793
H -3.6494 0.7857 0.4842
N 1.5999 -1.4817 -5.8639
N 0.5813 -2.5465 -4.3362
H -1.5548 0.8339 3.3265
C -0.6186 0.4199 -0.5113
C 1.8442 0.8322 0.3792
O 0.8931 -1.2197 -2.4719
H -0.3597 2.7603 3.9838
H -1.3559 -3.6045 1.6165
H 2.3108 0.2173 -4.7600
C 0.8588 -0.0194 -0.4529
C 1.7732 -0.7076 -4.7670
H -0.2347 -0.2341 3.7376
S -2.3967 -1.6999 2.6623
C 1.3159 -0.0615 -1.8947
H -0.2900 -1.3558 1.6462
C -1.1212 -0.6784 1.8560
H 2.4676 1.2851 2.3396
C -2.6174 1.0762 0.6631
H -3.0524 -3.8749 2.0436
C -2.3507 -3.1633 1.6152
H -2.1552 -0.9417 0.0369
H -0.1393 1.9686 1.6366
H 3.4929 0.5536 -0.8190
H -2.5681 1.5074 1.6606
H 3.3954 -0.5152 0.4219

CS[C@@H]1C[C@@H](C=O)C[C@H](N)[C@@H](C(=O)Oc2c[nH]nn2)[C@H]2OCC[C@@H]21, C15H22N4O4S:

Harmonic vibrations (cm^-1): 8, 27, 30, 35, 52, 60, 79, 88, 109, 127, 135, 145, 151, 173, 182, 214, 228, 244, 264, 267, 278, 290, 317, 338, 366, 390, 411, 426, 446, 501, 534, 572, 588, 623, 636, 656, 671, 678, 715, 730, 735, 746, 767, 800, 809, 817, 856, 868, 894, 898, 911, 922, 959, 970, 977, 985, 985, 997, 1007, 1037, 1042, 1051, 1064, 1072, 1081, 1083, 1107, 1125, 1133, 1137, 1148, 1152, 1185, 1212, 1230, 1245, 1255, 1263, 1272, 1281, 1288, 1305, 1319, 1321, 1324, 1334, 1343, 1352, 1356, 1362, 1367, 1368, 1391, 1396, 1404, 1409, 1420, 1428, 1445, 1474, 1490, 1490, 1495, 1507, 1508, 1527, 1597, 1659, 1779, 1808, 2891, 2961, 3007, 3012, 3023, 3028, 3030, 3034, 3043, 3060, 3065, 3101, 3104, 3113, 3114, 3125, 3132, 3146, 3335, 3492, 3580, 3668
Zero-point energy: 994 kJ/mol
Entropy at 298.15 K (vibrations below 60 cm^-1 counted as 60): 672.0 J/(mol K)
Rotational constants (GHz): 0.327, 0.153, 0.139

46
CS[C@@H]1C[C@@H](C=O)C[C@H](N)[C@@H](C(=O)Oc2c[nH]nn2)[C@H]2OCC[C@@H]21 C15H22N4O4S
C 0.6821 -0.9611 -3.1012
C 0.4080 -0.9633 -0.7103
C -1.9080 -0.2773 1.2855
H -3.0133 2.4969 0.6066
C -2.4358 -3.9683 -0.4014
C 1.2630 -1.5755 -1.8401
H -1.6124 -4.6574 -0.2227
C 3.0981 1.6942 0.9038
H 1.2149 -2.6633 -1.8427
H -0.0995 0.7729 1.8724
C -0.1362 1.6540 -0.8148
O 1.8076 1.4556 0.5393
O -3.4316 -1.3528 2.8340
H -0.6207 2.9365 0.8034
H -3.1481 -4.4357 -1.0768
N -2.3895 2.2172 -0.1409
C -1.0830 -1.5584 1.2931
O 0.3017 0.3463 -2.7032
H -0.1904 -1.5237 -3.4448
H 6.0485 2.6213 1.2144
N 4.7868 1.3838 2.2008
H 0.0618 -2.8903 0.1042
H 1.0610 -0.6166 0.0877
H 4.1503 3.1344 -0.4638
C -0.5328 -1.9882 -0.0629
H -1.6980 -2.3619 1.6963
H -3.5801 0.6048 2.4337
S -1.8450 -2.4806 -1.2276
H -1.5690 1.5592 2.3730
C -0.2811 0.2467 -1.4051
H -0.4400 2.3112 -1.6319
O 1.9322 2.8223 -1.2468
H -2.4264 -0.1809 0.3235
H -2.3969 2.9645 -0.8232
N 5.1186 2.2422 1.2342
C -3.0559 -0.3574 2.2675
H -1.3537 0.0560 -1.5097
C 1.3008 2.0532 -0.5784
H -0.2399 -1.4454 1.9811
H 1.3932 -0.8599 -3.9171
H -2.9376 -3.7347 0.5344
C -1.1075 1.0153 1.5412
H 2.3034 -1.2725 -1.7276
C 4.0949 2.4801 0.3809
C -1.0382 2.0125 0.3820
N 3.5436 1.0441 2.0004

C=C(C)C1=CCC[C@@H]1c1ccc(C)cc1, C15H18:

Harmonic vibrations (cm^-1): 18, 29, 50, 62, 106, 125, 184, 204, 216, 237, 272, 334, 355, 373, 402, 414, 486, 498, 536, 587, 619, 649, 666, 723, 740, 776, 821, 836, 840, 854, 876, 897, 910, 936, 956, 962, 980, 986, 1009, 1026, 1039, 1048, 1057, 1065, 1068, 1115, 1131, 1163, 1202, 1214, 1229, 1244, 1272, 1278, 1304, 1327, 1332, 1343, 1364, 1392, 1417, 1421, 1446, 1447, 1486, 1489, 1497, 1502, 1503, 1505, 1552, 1621, 1644, 1664, 1683, 3019, 3034, 3037, 3045, 3058, 3080, 3096, 3103, 3113, 3126, 3129, 3150, 3159, 3165, 3177, 3183, 3194, 3240
Zero-point energy: 752 kJ/mol
Entropy at 298.15 K (vibrations below 60 cm^-1 counted as 60): 503.6 J/(mol K)
Rotational constants (GHz): 1.029, 0.384, 0.340

33
C=C(C)C1=CCC[C@@H]1c1ccc(C)cc1 C15H18
H -2.3326 0.6596 -0.7851
C 1.0014 0.9325 2.7104
C -2.1271 1.7194 -0.8299
C -0.9440 3.7720 -0.1025
H 0.3746 -1.1836 2.6722
C -0.5285 1.5332 1.0088
H 2.0263 -2.8565 -3.6518
H -1.8139 -0.1772 1.3183
H -2.6489 2.2963 -1.5808
H -0.7814 -0.0631 3.3951
H 2.2075 -4.1177 -2.4386
H 0.8014 3.0188 1.8139
C 0.9070 -2.5121 -1.8492
C -0.0482 -0.1834 2.5972
H -1.5480 4.2392 -0.8770
H -0.7816 -3.7678 -1.4359
C 0.4355 2.0012 1.8199
H 1.9794 0.6078 2.3421
H 2.4366 -1.0209 -2.0249
C -0.1754 -0.8152 0.1359
C -0.8008 -2.0132 -0.2058
C -0.7491 0.0506 1.2371
C -1.2434 2.3037 -0.0070
C 1.5292 -1.3115 -1.5102
H 1.1452 1.2661 3.7381
C -0.2698 -2.8478 -1.1825
C 0.9985 -0.4751 -0.5350
H -1.1460 4.2732 0.8447
H -1.7211 -2.2921 0.2932
H 1.4909 0.4614 -0.3063
H 0.7224 -4.0132 -3.3762
C 1.4964 -3.4234 -2.8883
H 0.1076 3.9387 -0.3400